# Calculated geometry and vibrations (gas phase, Å, at the energy minimum)

## COC(=O)/C(=C\c1ccc(Br)cc1)COC(=O)c1cnsc1, C15H12BrNO4S

34
COC(=O)/C(=C\c1ccc(Br)cc1)COC(=O)c1cnsc1 C15H12BrNO4S
C 1.8606 2.5241 -0.2603
O 1.0760 1.3271 -0.2005
C 0.2978 1.1209 -1.2670
O 0.1887 1.8999 -2.1832
C -0.4661 -0.1571 -1.1814
C 0.0635 -1.3430 -0.8486
C 1.4763 -1.6560 -0.6036
C 1.8034 -2.5991 0.3729
C 3.1271 -2.9253 0.6393
C 4.1314 -2.3162 -0.1002
Br 5.9339 -2.7587 0.2415
C 3.8339 -1.3977 -1.0992
C 2.5071 -1.0736 -1.3456
C -1.9144 -0.0232 -1.5315
O -2.5918 0.8052 -0.5633
C -2.9529 0.1742 0.5691
O -2.7963 -1.0048 0.7693
C -3.5702 1.1001 1.5325
C -4.0375 0.6969 2.8107
N -4.5649 1.6405 3.5615
S -4.5162 3.0684 2.7404
C -3.7797 2.4458 1.3522
H 2.4016 2.5617 0.6776
H 2.5498 2.4781 -1.1002
H 1.2174 3.3921 -0.3743
H -0.6275 -2.1745 -0.7590
H 1.0132 -3.0717 0.9414
H 3.3757 -3.6448 1.4050
H 4.6276 -0.9530 -1.6809
H 2.2728 -0.3786 -2.1413
H -2.3953 -0.9961 -1.5776
H -2.0299 0.5107 -2.4704
H -3.9822 -0.3145 3.1850
H -3.5330 3.0417 0.4897

Vibrational wavenumbers, cm⁻¹: 14, 17, 29, 36, 44, 48, 69, 85, 105, 117, 136, 149, 182, 195, 217, 232, 240, 296, 321, 339, 362, 386, 414, 421, 481, 492, 499, 544, 574, 604, 620, 644, 670, 675, 728, 770, 774, 803, 826, 831, 842, 845, 858, 866, 879, 908, 930, 945, 971, 987, 1001, 1011, 1031, 1050, 1098, 1111, 1125, 1172, 1183, 1202, 1220, 1222, 1244, 1257, 1275, 1306, 1310, 1334, 1387, 1412, 1416, 1426, 1434, 1479, 1485, 1496, 1505, 1526, 1562, 1610, 1639, 1696, 1772, 1780, 3064, 3096, 3146, 3151, 3161, 3179, 3183, 3184, 3210, 3214, 3221, 3255
Zero-point energy: 645 kJ/mol
Entropy at 298.15 K (vibrations below 60 cm^-1 counted as 60): 642.3 J/(mol K)
Rotational constants (GHz): 0.448, 0.072, 0.070

## C[C@H]1CCN(C(F)(F)F)[C@H](NC(=O)Nc2ncno2)[C@H](C)C1, C12H18F3N5O2

40
C[C@H]1CCN(C(F)(F)F)[C@H](NC(=O)Nc2ncno2)[C@H](C)C1 C12H18F3N5O2
C 0.0272 2.6644 2.2472
C 0.2842 1.5551 1.2327
C 1.5456 1.8442 0.4207
C 1.5877 1.1663 -0.9420
N 1.9226 -0.2604 -0.8882
C 2.3257 -0.7632 -2.1369
F 2.7229 -2.0284 -2.0463
F 1.3627 -0.7273 -3.0884
F 3.3465 -0.0519 -2.6255
C 0.9969 -1.1346 -0.1610
N -0.3839 -1.0224 -0.5943
C -0.9417 -1.9691 -1.3784
O -0.4331 -3.0143 -1.7164
N -2.2563 -1.6892 -1.8170
C -2.9939 -0.5769 -1.6096
N -2.7056 0.4793 -0.8998
C -3.8371 1.2348 -1.0805
N -4.7572 0.7111 -1.8303
O -4.1866 -0.5341 -2.1991
C 1.1255 -0.9416 1.3542
C 0.7507 -2.2424 2.0573
C 0.3035 0.2016 1.9574
H -0.8514 2.4435 2.8538
H 0.8801 2.7661 2.9209
H -0.1310 3.6237 1.7546
H -0.5542 1.5656 0.5277
H 2.4451 1.5987 0.9901
H 1.5816 2.9189 0.2262
H 2.3534 1.6430 -1.5470
H 0.6275 1.3222 -1.4504
H 1.2933 -2.1530 -0.3931
H -0.9294 -0.1967 -0.3861
H -2.6433 -2.4040 -2.4105
H -3.9755 2.2050 -0.6360
H 2.1845 -0.7440 1.5276
H -0.2735 -2.5266 1.8096
H 1.4095 -3.0580 1.7622
H 0.8132 -2.1252 3.1387
H 0.6921 0.3570 2.9678
H -0.7288 -0.1371 2.0882

Vibrational wavenumbers, cm⁻¹: 14, 41, 48, 60, 70, 79, 94, 107, 115, 159, 179, 210, 237, 244, 251, 266, 272, 301, 306, 322, 323, 381, 394, 420, 432, 442, 476, 516, 533, 542, 589, 607, 623, 630, 672, 687, 706, 758, 773, 799, 808, 848, 881, 886, 898, 923, 932, 941, 973, 976, 993, 1015, 1032, 1037, 1071, 1078, 1087, 1110, 1121, 1139, 1159, 1184, 1205, 1211, 1212, 1230, 1248, 1270, 1277, 1291, 1308, 1311, 1325, 1349, 1356, 1365, 1377, 1400, 1403, 1410, 1414, 1417, 1425, 1464, 1483, 1492, 1494, 1505, 1506, 1508, 1508, 1519, 1590, 1598, 1656, 1799, 2988, 3007, 3015, 3026, 3032, 3032, 3050, 3067, 3078, 3101, 3109, 3110, 3118, 3131, 3142, 3271, 3518, 3634
Zero-point energy: 844 kJ/mol
Entropy at 298.15 K (vibrations below 60 cm^-1 counted as 60): 618.2 J/(mol K)
Rotational constants (GHz): 0.338, 0.228, 0.184

## C[C@H]1CCN(C(F)(F)F)[C@@H](NC(=O)Nc2ncno2)[C@H](C)C1, C12H18F3N5O2

40
C[C@H]1CCN(C(F)(F)F)[C@@H](NC(=O)Nc2ncno2)[C@H](C)C1 C12H18F3N5O2
C -3.4690 -0.7689 2.5291
C -2.1030 -0.5185 1.8972
C -1.1184 -1.5726 2.4157
C 0.3506 -1.3532 2.0631
N 0.6251 -1.0761 0.6566
C 0.7476 -2.1644 -0.1900
F 1.8025 -2.9262 0.1362
F 0.8980 -1.7767 -1.4596
F -0.3047 -3.0260 -0.1822
C 0.1720 0.2269 0.1759
N 1.1340 0.8416 -0.7063
C 2.2316 1.4166 -0.1743
O 2.4271 1.6165 1.0062
N 3.2100 1.8365 -1.0993
C 3.2327 1.6490 -2.4387
N 2.3330 1.0994 -3.2043
C 2.9339 1.2062 -4.4335
N 4.1016 1.7721 -4.4492
O 4.3161 2.0801 -3.0810
C -1.2265 0.2728 -0.4421
C -1.6807 1.7264 -0.5456
C -2.2379 -0.5564 0.3651
H -4.1861 -0.0053 2.2281
H -3.8595 -1.7378 2.2120
H -3.4089 -0.7716 3.6174
H -1.7646 0.4748 2.2136
H -1.4433 -2.5477 2.0453
H -1.1817 -1.6135 3.5066
H 0.7475 -0.5024 2.6187
H 0.9370 -2.2236 2.3548
H 0.1655 0.8376 1.0780
H 1.1305 0.6282 -1.6953
H 4.0147 2.2636 -0.6716
H 2.4824 0.8493 -5.3427
H -1.1702 -0.1489 -1.4501
H -0.9570 2.3374 -1.0820
H -1.8127 2.1566 0.4494
H -2.6352 1.7896 -1.0661
H -3.2314 -0.1917 0.0944
H -2.2027 -1.5998 0.0504

Vibrational wavenumbers, cm⁻¹: 20, 27, 35, 45, 77, 79, 95, 109, 138, 151, 179, 209, 223, 237, 241, 252, 303, 307, 334, 335, 338, 374, 398, 421, 435, 455, 474, 514, 530, 558, 593, 598, 629, 632, 640, 670, 721, 762, 778, 798, 811, 835, 852, 885, 899, 917, 924, 938, 970, 973, 984, 1001, 1025, 1048, 1059, 1076, 1099, 1112, 1127, 1152, 1158, 1178, 1179, 1202, 1213, 1235, 1250, 1266, 1275, 1283, 1304, 1308, 1325, 1332, 1341, 1356, 1392, 1398, 1402, 1404, 1410, 1414, 1422, 1479, 1485, 1493, 1502, 1504, 1506, 1509, 1514, 1517, 1590, 1596, 1658, 1788, 3004, 3026, 3028, 3029, 3034, 3040, 3052, 3076, 3092, 3094, 3101, 3107, 3111, 3112, 3126, 3273, 3518, 3634
Zero-point energy: 844 kJ/mol
Entropy at 298.15 K (vibrations below 60 cm^-1 counted as 60): 615.7 J/(mol K)
Rotational constants (GHz): 0.515, 0.169, 0.157

## CCO[C@H]1OCC[C@@H]1[Si](C)(C)C, C9H20O2Si

32
CCO[C@H]1OCC[C@@H]1[Si](C)(C)C C9H20O2Si
C -3.5063 -1.5813 1.7566
C -2.8979 -1.0180 0.4967
O -1.6816 -0.3727 0.8500
C -0.9954 0.1419 -0.2579
O -1.6918 1.2023 -0.8778
C -1.2135 2.4169 -0.3045
C 0.2831 2.1902 -0.1773
C 0.3422 0.7097 0.2405
Si 1.8504 -0.2410 -0.3492
C 3.3795 0.5670 0.3574
C 1.7153 -2.0061 0.2460
C 1.9247 -0.2072 -2.2172
H -3.6992 -0.7839 2.4716
H -2.8324 -2.3008 2.2177
H -4.4482 -2.0801 1.5319
H -2.6871 -1.8145 -0.2265
H -3.5683 -0.3007 0.0197
H -0.9195 -0.6413 -1.0208
H -1.6709 2.5784 0.6758
H -1.4952 3.2263 -0.9730
H 0.7526 2.8463 0.5537
H 0.7588 2.3569 -1.1453
H 0.3053 0.6452 1.3314
H 4.2843 0.0507 0.0335
H 3.3603 0.5533 1.4481
H 3.4581 1.6073 0.0378
H 2.5642 -2.6029 -0.0914
H 1.6847 -2.0496 1.3355
H 0.8055 -2.4792 -0.1272
H 2.7620 -0.8094 -2.5740
H 1.0143 -0.6094 -2.6640
H 2.0620 0.8056 -2.5980

Vibrational wavenumbers, cm⁻¹: 25, 35, 70, 78, 120, 125, 140, 153, 161, 168, 180, 194, 213, 234, 259, 265, 330, 374, 414, 544, 615, 629, 671, 676, 702, 702, 760, 764, 817, 824, 860, 861, 880, 898, 917, 960, 965, 980, 1046, 1055, 1097, 1116, 1133, 1158, 1191, 1206, 1230, 1263, 1285, 1289, 1290, 1297, 1304, 1338, 1367, 1379, 1396, 1410, 1444, 1458, 1458, 1459, 1470, 1471, 1476, 1493, 1495, 1510, 1524, 1536, 2995, 3007, 3024, 3026, 3026, 3027, 3042, 3048, 3049, 3064, 3107, 3108, 3109, 3110, 3111, 3112, 3112, 3124, 3128, 3133
Zero-point energy: 734 kJ/mol
Entropy at 298.15 K (vibrations below 60 cm^-1 counted as 60): 532.2 J/(mol K)
Rotational constants (GHz): 1.114, 0.519, 0.421

## O=S(=O)(NCC1CC1)c1cccc(S)c1, C10H13NO2S2

28
O=S(=O)(NCC1CC1)c1cccc(S)c1 C10H13NO2S2
O 2.2511 1.7089 -1.5289
S 1.9991 0.7120 -0.5411
O 3.0452 0.0834 0.1951
N 1.1780 -0.4743 -1.3006
C 0.7024 -1.6263 -0.5334
C 0.0999 -2.6271 -1.4716
C -0.9836 -3.5301 -0.9659
C -1.3205 -2.4189 -1.9220
C 0.8732 1.3980 0.6364
C 0.8245 0.8799 1.9251
C -0.1066 1.4016 2.8175
C -0.9657 2.4186 2.4261
C -0.9020 2.9375 1.1300
S -2.0115 4.2409 0.7153
C 0.0235 2.4212 0.2280
H 0.5022 -0.0977 -1.9527
H 1.5598 -2.0416 -0.0074
H -0.0460 -1.3306 0.2119
H 0.7845 -3.0404 -2.1986
H -1.0092 -4.5422 -1.3374
H -1.2916 -3.4141 0.0626
H -1.5792 -2.6818 -2.9356
H -1.8496 -1.5656 -1.5210
H 1.5172 0.1054 2.2186
H -0.1583 1.0190 3.8267
H -1.6816 2.8228 3.1290
H -1.5676 4.4260 -0.5314
H 0.1123 2.8153 -0.7749

Vibrational wavenumbers, cm⁻¹: 16, 33, 55, 80, 123, 131, 140, 160, 191, 223, 268, 301, 321, 326, 383, 398, 437, 440, 497, 506, 589, 595, 628, 682, 698, 785, 803, 804, 824, 841, 895, 902, 924, 929, 938, 973, 999, 1013, 1042, 1053, 1082, 1105, 1111, 1118, 1142, 1152, 1188, 1189, 1204, 1207, 1226, 1281, 1301, 1336, 1347, 1392, 1431, 1448, 1458, 1475, 1501, 1516, 1523, 1618, 1629, 2718, 2994, 3110, 3140, 3151, 3179, 3185, 3196, 3202, 3218, 3231, 3246, 3556
Zero-point energy: 575 kJ/mol
Entropy at 298.15 K (vibrations below 60 cm^-1 counted as 60): 517.8 J/(mol K)
Rotational constants (GHz): 0.643, 0.291, 0.253

## N[C@H](C(=O)NCCC(=O)O)C1CCC1, C9H16N2O3

30
N[C@H](C(=O)NCCC(=O)O)C1CCC1 C9H16N2O3
N -0.7410 -1.2246 1.1994
C 0.0744 -0.0488 0.8991
C 0.0110 0.2481 -0.5923
O 0.0952 1.3848 -1.0293
N -0.1200 -0.8530 -1.3790
C -0.5437 -0.7125 -2.7513
C -2.0751 -0.7630 -2.8854
C -2.7024 0.2803 -2.0057
O -2.9972 0.1155 -0.8468
O -2.8597 1.4527 -2.6385
C 1.5139 -0.3079 1.3268
C 1.7007 -0.2202 2.8644
C 2.1967 1.2322 2.6885
C 2.4330 0.9303 1.1915
H -0.6039 -1.5045 2.1613
H -1.7232 -1.0061 1.0775
H -0.2819 0.8661 1.3847
H -0.3734 -1.6867 -0.8679
H -0.1679 0.2422 -3.1109
H -0.1088 -1.5076 -3.3540
H -2.4421 -1.7347 -2.5611
H -2.3546 -0.5954 -3.9235
H -3.1489 2.0897 -1.9728
H 1.8568 -1.2266 0.8509
H 2.4952 -0.8808 3.2066
H 0.8203 -0.3793 3.4881
H 3.0544 1.5401 3.2813
H 1.3954 1.9544 2.8314
H 2.1345 1.6831 0.4661
H 3.4625 0.6320 1.0012

Vibrational wavenumbers, cm⁻¹: 38, 47, 62, 74, 83, 103, 140, 162, 192, 250, 269, 322, 337, 359, 407, 428, 452, 545, 573, 603, 648, 677, 696, 749, 759, 773, 818, 870, 878, 904, 916, 931, 938, 958, 967, 1005, 1047, 1066, 1073, 1102, 1119, 1146, 1191, 1193, 1211, 1248, 1260, 1262, 1270, 1274, 1285, 1291, 1299, 1323, 1351, 1360, 1382, 1405, 1425, 1481, 1485, 1490, 1495, 1515, 1557, 1652, 1745, 1798, 3016, 3051, 3068, 3073, 3075, 3079, 3079, 3108, 3127, 3132, 3140, 3145, 3493, 3560, 3585, 3770
Zero-point energy: 677 kJ/mol
Entropy at 298.15 K (vibrations below 60 cm^-1 counted as 60): 505.5 J/(mol K)
Rotational constants (GHz): 1.480, 0.366, 0.359